# Calculated heats of reaction (gas phase, 298.15 K, ±0.02 eV)

| reaction | heat of reaction (eV) |
| --- | --- |
| CCNC(=O)CF + water (O) -> ethylamine (CCN) + O=C(O)CF | 0.475 |
| CCNC(=O)CF + methane (C) -> CCNC(C)=O + fluoromethane (CF) | 0.209 |